# Reaction thermochemistry, calculated (gas phase, 298.15 K, ±0.5 to 1 kcal/mol)

reaction: reaction enthalpy (kcal/mol) | Gibbs energy of reaction (kcal/mol)
COC(O)C(C)O = COC(O)C(C)=O + [H][H]: 17.7 | 8.2
COC(O)C(C)O + C = CC + COC(O)CO: 7.1 | 6.1
COC(O)C(O)CO + C = CCO + COC(O)CO: 9.0 | 5.8
COC(O)C(O)CO = COC(O)C=CO + O: 8.9 | -3.1
COCC(O)C(O)C(N)=O + ClCl = COCC(O)C(O)(Cl)C(N)=O + Cl: -30.4 | -29.8
COCC(O)C(O)C(N)=O = COC=CC(O)C(N)=O + O: 11.3 | -0.7
COCC(O)C(O)CCCO + C = COCC(C)O + OCCCCO: 7.5 | 3.1
COCC(O)C(O)CCCO + ClCl = COCC(O)C(O)CCC(O)Cl + Cl: -35.1 | -35.3
COc1ccc(C(O)C(C)O)cc1 + ClCl = COc1ccc(C(O)C(C)O)c(Cl)c1 + Cl: -28.3 | -27.4
COc1ccc(C(O)C(C)O)cc1 = C=CC(O)c1ccc(OC)cc1 + O: 15.9 | 4.4
COc1ccc(CC(O)C(O)OC(F)(F)F)cc1 + ClCl = COc1ccc(C(Cl)C(O)C(O)OC(F)(F)F)cc1 + Cl: -26.3 | -25.8
COc1ccc(CC(O)C(O)OC(F)(F)F)cc1 = COc1ccc(CC(O)C(=O)OC(F)(F)F)cc1 + [H][H]: 11.8 | 2.8